## Geometry and vibrations of CN(C[C@](C)(CCl)COC(F)(F)F)c1snnc1C(F)F, C10H13ClF5N3OS (calculated, gas phase, Å, at the energy minimum)

Frequencies (harmonic, cm-1): 14, 21, 28, 41, 50, 72, 94, 109, 114, 117, 138, 151, 171, 210, 214, 239, 252, 263, 275, 302, 318, 331, 364, 411, 442, 446, 456, 477, 491, 530, 558, 568, 597, 627, 630, 665, 684, 697, 716, 782, 806, 860, 890, 903, 909, 923, 965, 984, 1017, 1047, 1069, 1088, 1110, 1121, 1152, 1168, 1193, 1200, 1233, 1249, 1271, 1289, 1297, 1308, 1314, 1341, 1344, 1351, 1380, 1393, 1411, 1422, 1440, 1466, 1473, 1482, 1493, 1503, 1505, 1511, 1522, 1531, 1577, 3036, 3042, 3060, 3070, 3083, 3094, 3121, 3128, 3132, 3138, 3139, 3148, 3166
Zero-point energy: 153.7 kcal/mol
Entropy at 298.15 K (vibrations below 60 cm^-1 counted as 60): 641.4 J/(mol K)
Rotational constants (GHz): 0.365, 0.161, 0.122

34
CN(C[C@](C)(CCl)COC(F)(F)F)c1snnc1C(F)F C10H13ClF5N3OS
C 0.0500 -1.9008 0.1307
N 0.1741 -0.6580 0.8891
C -0.9396 0.2729 0.8560
C -0.8246 1.3691 -0.2245
C 0.4345 2.2060 -0.0283
C -2.0844 2.2193 -0.0691
Cl -2.1893 3.5391 -1.2643
C -0.7526 0.7515 -1.6099
O -1.9424 -0.0351 -1.8124
C -2.0503 -0.5960 -3.0247
F -2.0750 0.3050 -4.0075
F -3.1738 -1.2889 -3.0610
F -1.0349 -1.4281 -3.2884
C 1.1511 -0.5186 1.8162
S 1.0882 0.6407 3.0882
N 2.5708 0.1458 3.7552
N 3.0692 -0.8140 3.0775
C 2.3432 -1.2218 1.9985
C 3.0109 -2.2562 1.1653
F 3.0759 -1.8740 -0.1448
F 2.3616 -3.4550 1.1750
H 0.8292 -1.9955 -0.6211
H -0.9142 -1.8933 -0.3672
H 0.1019 -2.7594 0.7979
H -1.0363 0.7543 1.8320
H -1.8541 -0.2974 0.6913
H 1.3251 1.5789 -0.0622
H 0.5145 2.9630 -0.8063
H 0.4117 2.7143 0.9354
H -2.0997 2.6882 0.9122
H -2.9799 1.6180 -0.1984
H -0.7068 1.5333 -2.3661
H 0.1246 0.1098 -1.6932
H 4.0217 -2.4171 1.5291